Computed effects of one substituent (gas phase, 298.15 K, ±2 kJ/mol)

Bond dissociation enthalpy:

substituent: molecule; product; bond dissociation enthalpy (kJ/mol)
hydroxymethyl: NCC([SiH3])CCO; NC[C]([SiH3])CCO + [H]; 390.2
H: CC([SiH3])CN; C[C]([SiH3])CN + [H]; 391.7
acetamido: CC(=O)NCC([SiH3])CN; CC(=O)NC[C]([SiH3])CN + [H]; 405.2
cyanomethyl: N#CCCC([SiH3])CN; N#CCC[C]([SiH3])CN + [H]; 398.1
4-pyridyl: NCC([SiH3])Cc1ccncc1; NC[C]([SiH3])Cc1ccncc1 + [H]; 392.7
4-chlorophenyl: NCC([SiH3])Cc1ccc(Cl)cc1; NC[C]([SiH3])Cc1ccc(Cl)cc1 + [H]; 396.2

Deprotonation enthalpy:

substituent: molecule; product; deprotonation enthalpy (kJ/mol)
acetamido: CC(=O)Nc1ccc2nc(C(=O)O)[nH]c2c1; CC(=O)Nc1ccc2nc(C(=O)O)[n-]c2c1; 1376.2
mercapto: O=C(O)c1nc2ccc(S)cc2[nH]1; O=C(O)c1nc2ccc(S)cc2[n-]1; 1362.3
ethynyl: C#Cc1ccc2nc(C(=O)O)[nH]c2c1; C#Cc1ccc2nc(C(=O)O)[n-]c2c1; 1360.3
aminomethyl: NCc1ccc2nc(C(=O)O)[nH]c2c1; NCc1ccc2nc(C(=O)O)[n-]c2c1; 1374.2
methyl: Cc1ccc2nc(C(=O)O)[nH]c2c1; Cc1ccc2nc(C(=O)O)[n-]c2c1; 1383.2
dimethylamino: CN(C)c1ccc2nc(C(=O)O)[nH]c2c1; CN(C)c1ccc2nc(C(=O)O)[n-]c2c1; 1386.4
methylthio: CSc1ccc2nc(C(=O)O)[nH]c2c1; CSc1ccc2nc(C(=O)O)[n-]c2c1; 1363.3
trifluoromethyl: O=C(O)c1nc2ccc(C(F)(F)F)cc2[nH]1; O=C(O)c1nc2ccc(C(F)(F)F)cc2[n-]1; 1344.3

Proton affinity:

substituent: molecule; product; proton affinity (kJ/mol)
2-furyl: O=C(O)N(F)c1ccco1; OC(=[OH+])N(F)c1ccco1; 817.0
bromo: O=C(O)N(F)Br; OC(=[OH+])N(F)Br; 765.3
isopropyl: CC(C)N(F)C(=O)O; CC(C)N(F)C(O)=[OH+]; 827.5
phenoxy: O=C(O)N(F)Oc1ccccc1; OC(=[OH+])N(F)Oc1ccccc1; 772.6
acetyl: CC(=O)N(F)C(=O)O; CC(=O)N(F)C(O)=[OH+]; 798.8
H: O=C(O)NF; OC(=[OH+])NF; 774.2